Enthalpies of homolysis, computed (isolated molecules, 298.15 K, from a machine-learned potential, ±0.6 kcal/mol)

N#CC(N)(CC(F)F)C(=O)O:

{"bond": "C-C", "radicals_formed": "[C]#N + N[C](CC(F)F)C(=O)O", "enthalpy_of_homolysis_kcal_per_mol": 91.8}
{"bond": "C-N", "radicals_formed": "N#C[C](CC(F)F)C(=O)O + amino radical, [NH2]", "enthalpy_of_homolysis_kcal_per_mol": 73.4}
{"bond": "C-C", "radicals_formed": "N#C[C](N)C(=O)O + [CH2]C(F)F", "enthalpy_of_homolysis_kcal_per_mol": 64.5}
{"bond": "C-C", "radicals_formed": "[CH2]C(N)(C#N)C(=O)O + F[CH]F", "enthalpy_of_homolysis_kcal_per_mol": 96.2}
{"bond": "C-F", "radicals_formed": "N#CC(N)(C[CH]F)C(=O)O + fluorine atom, [F]", "enthalpy_of_homolysis_kcal_per_mol": 120.8}
{"bond": "C-C", "radicals_formed": "N#C[C](N)CC(F)F + O=[C]O", "enthalpy_of_homolysis_kcal_per_mol": 70.4}
{"bond": "C-O", "radicals_formed": "N#CC(N)([C]=O)CC(F)F + hydroxyl radical, [OH]", "enthalpy_of_homolysis_kcal_per_mol": 110.1}
{"bond": "N-H", "radicals_formed": "N#CC([NH])(CC(F)F)C(=O)O + hydrogen atom, [H]", "enthalpy_of_homolysis_kcal_per_mol": 104.5}
{"bond": "C-H", "radicals_formed": "N#CC(N)([CH]C(F)F)C(=O)O + hydrogen atom, [H]", "enthalpy_of_homolysis_kcal_per_mol": 103.6}
{"bond": "C-H", "radicals_formed": "N#CC(N)(C[C](F)F)C(=O)O + hydrogen atom, [H]", "enthalpy_of_homolysis_kcal_per_mol": 102.6}
{"bond": "O-H", "radicals_formed": "N#CC(N)(CC(F)F)C([O])=O + hydrogen atom, [H]", "enthalpy_of_homolysis_kcal_per_mol": 112.4}

N#CC(N)(CC(F)F)c1ccc([N+](=O)[O-])cc1:

{"bond": "C-C", "radicals_formed": "[C]#N + N[C](CC(F)F)c1ccc([N+](=O)[O-])cc1", "enthalpy_of_homolysis_kcal_per_mol": 94.8}
{"bond": "C-N", "radicals_formed": "N#C[C](CC(F)F)c1ccc([N+](=O)[O-])cc1 + amino radical, [NH2]", "enthalpy_of_homolysis_kcal_per_mol": 68.4}
{"bond": "C-C", "radicals_formed": "N#C[C](N)c1ccc([N+](=O)[O-])cc1 + [CH2]C(F)F", "enthalpy_of_homolysis_kcal_per_mol": 65.3}
{"bond": "C-C", "radicals_formed": "[CH2]C(N)(C#N)c1ccc([N+](=O)[O-])cc1 + F[CH]F", "enthalpy_of_homolysis_kcal_per_mol": 95.4}
{"bond": "C-F", "radicals_formed": "N#CC(N)(C[CH]F)c1ccc([N+](=O)[O-])cc1 + fluorine atom, [F]", "enthalpy_of_homolysis_kcal_per_mol": 120.2}
{"bond": "C-C", "radicals_formed": "N#C[C](N)CC(F)F + O=[N+]([O-])c1cc[c]cc1", "enthalpy_of_homolysis_kcal_per_mol": 84.8}
{"bond": "N-H", "radicals_formed": "N#CC([NH])(CC(F)F)c1ccc([N+](=O)[O-])cc1 + hydrogen atom, [H]", "enthalpy_of_homolysis_kcal_per_mol": 104.9}
{"bond": "C-H", "radicals_formed": "N#CC(N)([CH]C(F)F)c1ccc([N+](=O)[O-])cc1 + hydrogen atom, [H]", "enthalpy_of_homolysis_kcal_per_mol": 103.7}
{"bond": "C-H", "radicals_formed": "N#CC(N)(C[C](F)F)c1ccc([N+](=O)[O-])cc1 + hydrogen atom, [H]", "enthalpy_of_homolysis_kcal_per_mol": 102.1}
{"bond": "C-H", "radicals_formed": "N#CC(N)(CC(F)F)c1[c]cc([N+](=O)[O-])cc1 + hydrogen atom, [H]", "enthalpy_of_homolysis_kcal_per_mol": 114.0}
{"bond": "C-H", "radicals_formed": "N#CC(N)(CC(F)F)c1c[c]c([N+](=O)[O-])cc1 + hydrogen atom, [H]", "enthalpy_of_homolysis_kcal_per_mol": 115.9}
{"bond": "C-N", "radicals_formed": "N#CC(N)(CC(F)F)c1cc[c]cc1 + O=[N+][O-]", "enthalpy_of_homolysis_kcal_per_mol": 72.8}

N#CC(N)(CC1CC1)c1ccc(N)cc1:

{"bond": "C-C", "radicals_formed": "[C]#N + N[C](CC1CC1)c1ccc(N)cc1", "enthalpy_of_homolysis_kcal_per_mol": 103.5}
{"bond": "C-N", "radicals_formed": "N#C[C](CC1CC1)c1ccc(N)cc1 + amino radical, [NH2]", "enthalpy_of_homolysis_kcal_per_mol": 68.0}
{"bond": "C-C", "radicals_formed": "N#C[C](N)c1ccc(N)cc1 + [CH2]C1CC1", "enthalpy_of_homolysis_kcal_per_mol": 64.0}
{"bond": "C-C", "radicals_formed": "[CH2]C(N)(C#N)c1ccc(N)cc1 + [CH]1CC1", "enthalpy_of_homolysis_kcal_per_mol": 101.2}
{"bond": "C-C", "radicals_formed": "N#C[C](N)CC1CC1 + Nc1cc[c]cc1", "enthalpy_of_homolysis_kcal_per_mol": 87.7}
{"bond": "C-N", "radicals_formed": "N#CC(N)(CC1CC1)c1cc[c]cc1 + amino radical, [NH2]", "enthalpy_of_homolysis_kcal_per_mol": 104.7}
{"bond": "N-H", "radicals_formed": "N#CC([NH])(CC1CC1)c1ccc(N)cc1 + hydrogen atom, [H]", "enthalpy_of_homolysis_kcal_per_mol": 102.8}
{"bond": "C-H", "radicals_formed": "N#CC(N)([CH]C1CC1)c1ccc(N)cc1 + hydrogen atom, [H]", "enthalpy_of_homolysis_kcal_per_mol": 98.2}
{"bond": "C-H", "radicals_formed": "N#CC(N)(C[C]1CC1)c1ccc(N)cc1 + hydrogen atom, [H]", "enthalpy_of_homolysis_kcal_per_mol": 106.3}
{"bond": "C-H", "radicals_formed": "N#CC(N)(CC1[CH]C1)c1ccc(N)cc1 + hydrogen atom, [H]", "enthalpy_of_homolysis_kcal_per_mol": 108.8}
{"bond": "C-H", "radicals_formed": "N#CC(N)(CC1CC1)c1[c]cc(N)cc1 + hydrogen atom, [H]", "enthalpy_of_homolysis_kcal_per_mol": 113.1}
{"bond": "C-H", "radicals_formed": "N#CC(N)(CC1CC1)c1c[c]c(N)cc1 + hydrogen atom, [H]", "enthalpy_of_homolysis_kcal_per_mol": 113.1}
{"bond": "N-H", "radicals_formed": "N#CC(N)(CC1CC1)c1ccc([NH])cc1 + hydrogen atom, [H]", "enthalpy_of_homolysis_kcal_per_mol": 91.3}

N#CC(N)(CC1CCC1)c1ccc(Cl)cc1:

{"bond": "C-C", "radicals_formed": "[C]#N + N[C](CC1CCC1)c1ccc(Cl)cc1", "enthalpy_of_homolysis_kcal_per_mol": 100.6}
{"bond": "C-N", "radicals_formed": "N#C[C](CC1CCC1)c1ccc(Cl)cc1 + amino radical, [NH2]", "enthalpy_of_homolysis_kcal_per_mol": 68.7}
{"bond": "C-C", "radicals_formed": "N#C[C](N)c1ccc(Cl)cc1 + [CH2]C1CCC1", "enthalpy_of_homolysis_kcal_per_mol": 66.3}
{"bond": "C-C", "radicals_formed": "[CH2]C(N)(C#N)c1ccc(Cl)cc1 + [CH]1CCC1", "enthalpy_of_homolysis_kcal_per_mol": 93.4}
{"bond": "C-C", "radicals_formed": "N#C[C](N)CC1CCC1 + Clc1cc[c]cc1", "enthalpy_of_homolysis_kcal_per_mol": 87.2}
{"bond": "C-Cl", "radicals_formed": "N#CC(N)(CC1CCC1)c1cc[c]cc1 + chlorine atom, [Cl]", "enthalpy_of_homolysis_kcal_per_mol": 97.1}
{"bond": "N-H", "radicals_formed": "N#CC([NH])(CC1CCC1)c1ccc(Cl)cc1 + hydrogen atom, [H]", "enthalpy_of_homolysis_kcal_per_mol": 103.5}
{"bond": "C-H", "radicals_formed": "N#CC(N)([CH]C1CCC1)c1ccc(Cl)cc1 + hydrogen atom, [H]", "enthalpy_of_homolysis_kcal_per_mol": 100.0}
{"bond": "C-H", "radicals_formed": "N#CC(N)(C[C]1CCC1)c1ccc(Cl)cc1 + hydrogen atom, [H]", "enthalpy_of_homolysis_kcal_per_mol": 97.7}
{"bond": "C-H", "radicals_formed": "N#CC(N)(CC1[CH]CC1)c1ccc(Cl)cc1 + hydrogen atom, [H]", "enthalpy_of_homolysis_kcal_per_mol": 100.5}
{"bond": "C-H", "radicals_formed": "N#CC(N)(CC1C[CH]C1)c1ccc(Cl)cc1 + hydrogen atom, [H]", "enthalpy_of_homolysis_kcal_per_mol": 100.2}
{"bond": "C-H", "radicals_formed": "N#CC(N)(CC1CCC1)c1[c]cc(Cl)cc1 + hydrogen atom, [H]", "enthalpy_of_homolysis_kcal_per_mol": 113.6}
{"bond": "C-H", "radicals_formed": "N#CC(N)(CC1CCC1)c1c[c]c(Cl)cc1 + hydrogen atom, [H]", "enthalpy_of_homolysis_kcal_per_mol": 114.4}

N#CC(N)(CC1CO1)c1ccc(F)cc1:

{"bond": "C-C", "radicals_formed": "[C]#N + N[C](CC1CO1)c1ccc(F)cc1", "enthalpy_of_homolysis_kcal_per_mol": 100.3}
{"bond": "C-N", "radicals_formed": "N#C[C](CC1CO1)c1ccc(F)cc1 + amino radical, [NH2]", "enthalpy_of_homolysis_kcal_per_mol": 69.7}
{"bond": "C-C", "radicals_formed": "N#C[C](N)c1ccc(F)cc1 + [CH2]C1CO1", "enthalpy_of_homolysis_kcal_per_mol": 65.0}
{"bond": "C-C", "radicals_formed": "[CH2]C(N)(C#N)c1ccc(F)cc1 + [CH]1CO1", "enthalpy_of_homolysis_kcal_per_mol": 98.8}
{"bond": "C-C", "radicals_formed": "N#C[C](N)CC1CO1 + Fc1cc[c]cc1", "enthalpy_of_homolysis_kcal_per_mol": 85.6}
{"bond": "C-F", "radicals_formed": "N#CC(N)(CC1CO1)c1cc[c]cc1 + fluorine atom, [F]", "enthalpy_of_homolysis_kcal_per_mol": 126.7}
{"bond": "N-H", "radicals_formed": "N#CC([NH])(CC1CO1)c1ccc(F)cc1 + hydrogen atom, [H]", "enthalpy_of_homolysis_kcal_per_mol": 104.2}
{"bond": "C-H", "radicals_formed": "N#CC(N)([CH]C1CO1)c1ccc(F)cc1 + hydrogen atom, [H]", "enthalpy_of_homolysis_kcal_per_mol": 100.5}
{"bond": "C-H", "radicals_formed": "N#CC(N)(C[C]1CO1)c1ccc(F)cc1 + hydrogen atom, [H]", "enthalpy_of_homolysis_kcal_per_mol": 103.9}
{"bond": "C-H", "radicals_formed": "N#CC(N)(CC1[CH]O1)c1ccc(F)cc1 + hydrogen atom, [H]", "enthalpy_of_homolysis_kcal_per_mol": 104.2}
{"bond": "C-H", "radicals_formed": "N#CC(N)(CC1CO1)c1[c]cc(F)cc1 + hydrogen atom, [H]", "enthalpy_of_homolysis_kcal_per_mol": 113.9}
{"bond": "C-H", "radicals_formed": "N#CC(N)(CC1CO1)c1c[c]c(F)cc1 + hydrogen atom, [H]", "enthalpy_of_homolysis_kcal_per_mol": 115.2}

N#CC(N)(CCC(=O)O)c1ccc(Cl)cc1:

{"bond": "C-C", "radicals_formed": "[C]#N + N[C](CCC(=O)O)c1ccc(Cl)cc1", "enthalpy_of_homolysis_kcal_per_mol": 99.5}
{"bond": "C-N", "radicals_formed": "N#C[C](CCC(=O)O)c1ccc(Cl)cc1 + amino radical, [NH2]", "enthalpy_of_homolysis_kcal_per_mol": 69.3}
{"bond": "C-C", "radicals_formed": "N#C[C](N)c1ccc(Cl)cc1 + [CH2]CC(=O)O", "enthalpy_of_homolysis_kcal_per_mol": 66.7}
{"bond": "C-C", "radicals_formed": "[CH2]C(N)(C#N)c1ccc(Cl)cc1 + [CH2]C(=O)O", "enthalpy_of_homolysis_kcal_per_mol": 88.6}
{"bond": "C-C", "radicals_formed": "[CH2]CC(N)(C#N)c1ccc(Cl)cc1 + O=[C]O", "enthalpy_of_homolysis_kcal_per_mol": 92.9}
{"bond": "C-O", "radicals_formed": "N#CC(N)(CC[C]=O)c1ccc(Cl)cc1 + hydroxyl radical, [OH]", "enthalpy_of_homolysis_kcal_per_mol": 110.1}
{"bond": "C-C", "radicals_formed": "N#C[C](N)CCC(=O)O + Clc1cc[c]cc1", "enthalpy_of_homolysis_kcal_per_mol": 87.3}
{"bond": "C-Cl", "radicals_formed": "N#CC(N)(CCC(=O)O)c1cc[c]cc1 + chlorine atom, [Cl]", "enthalpy_of_homolysis_kcal_per_mol": 97.0}
{"bond": "N-H", "radicals_formed": "N#CC([NH])(CCC(=O)O)c1ccc(Cl)cc1 + hydrogen atom, [H]", "enthalpy_of_homolysis_kcal_per_mol": 103.9}
{"bond": "C-H", "radicals_formed": "N#CC(N)([CH]CC(=O)O)c1ccc(Cl)cc1 + hydrogen atom, [H]", "enthalpy_of_homolysis_kcal_per_mol": 101.1}
{"bond": "C-H", "radicals_formed": "N#CC(N)(C[CH]C(=O)O)c1ccc(Cl)cc1 + hydrogen atom, [H]", "enthalpy_of_homolysis_kcal_per_mol": 94.9}
{"bond": "O-H", "radicals_formed": "N#CC(N)(CCC([O])=O)c1ccc(Cl)cc1 + hydrogen atom, [H]", "enthalpy_of_homolysis_kcal_per_mol": 110.3}
{"bond": "C-H", "radicals_formed": "N#CC(N)(CCC(=O)O)c1[c]cc(Cl)cc1 + hydrogen atom, [H]", "enthalpy_of_homolysis_kcal_per_mol": 113.3}
{"bond": "C-H", "radicals_formed": "N#CC(N)(CCC(=O)O)c1c[c]c(Cl)cc1 + hydrogen atom, [H]", "enthalpy_of_homolysis_kcal_per_mol": 114.7}